Tautomeric equilibria, calculated (gas phase, 298.15 K, ±0.4 kcal/mol):

tautomer A,tautomer B,ΔH (A to B) (kcal/mol),ΔG (A to B) (kcal/mol),B at equilibrium (%)
CS(=O)CSC[N+](=O)[O-],CS(=O)CSC=[N+]([O-])O,11.7,11.7,<1
CSCSCC(=O)O,CSCSC=C(O)O,18.8,19.2,<1